Calculated bond strengths (isolated molecules, 298.15 K, some bonds left out, ±0.02 eV):

**COCNC(=O)OCCN**

bond	radicals formed	bond dissociation enthalpy (eV)
C-C	[CH2]OC(=O)NCOC + [CH2]N	3.587
C-O	C[O] (methoxy radical) + [CH2]NC(=O)OCCN	3.623
C-O	[CH3] (methyl radical) + NCCOC(=O)NC[O]	3.674
C-N	[CH2]COC(=O)NCOC + [NH2] (amino radical)	3.766
C-O	COCNC([O])=O + [CH2]CN	3.926
C-H	COCNC(=O)OC[CH]N + [H] (hydrogen atom)	3.935
C-H	CO[CH]NC(=O)OCCN + [H] (hydrogen atom)	4.151
C-H	[CH2]OCNC(=O)OCCN + [H] (hydrogen atom)	4.197
C-N	[CH2]OC + [NH]C(=O)OCCN	4.198
C-H	COCNC(=O)O[CH]CN + [H] (hydrogen atom)	4.252
C-O	COCN[C]=O + NCC[O]	4.313
N-H	COCNC(=O)OCC[NH] + [H] (hydrogen atom)	4.386
C-N	COC[NH] + NCCO[C]=O	4.434
N-H	COC[N]C(=O)OCCN + [H] (hydrogen atom)	4.758

**CC(=O)OOCCc1ccccc1**

bond	radicals formed	bond dissociation enthalpy (eV)
O-O	CC([O])=O + [O]CCc1ccccc1	1.600
C-O	CC(=O)O[O] + [CH2]Cc1ccccc1	3.359
C-O	C[C]=O (acetyl radical) + [O]OCCc1ccccc1	3.387
C-H	CC(=O)OOC[CH]c1ccccc1 + [H] (hydrogen atom)	3.829
C-H	[CH2]C(=O)OOCCc1ccccc1 + [H] (hydrogen atom)	4.314
C-C	[CH2]COOC(C)=O + [c]1ccccc1 (phenyl radical)	4.532
C-H	CC(=O)OOCCc1[c]cccc1 + [H] (hydrogen atom)	4.855
C-H	CC(=O)OOCCc1c[c]ccc1 + [H] (hydrogen atom)	4.880
C-H	CC(=O)OOCCc1cc[c]cc1 + [H] (hydrogen atom)	4.898

**CC(=O)CC(O)C(O)C=O**

bond	radicals formed	bond dissociation enthalpy (eV)
C-C	CC(=O)C[CH]O + O=C[CH]O	2.976
C-H	CC(=O)CC(O)[C](O)C=O + [H] (hydrogen atom)	3.467
C-C	CC(=O)CC(O)[CH]O + [CH]=O (formyl radical)	3.496
C-C	[CH2]C(C)=O + O=CC(O)[CH]O	3.600
C-C	C[C]=O (acetyl radical) + [CH2]C(O)C(O)C=O	3.741
C-C	[CH3] (methyl radical) + O=[C]CC(O)C(O)C=O	3.756
C-O	CC(=O)CC(O)[CH]C=O + [OH] (hydroxyl radical)	3.898
C-H	CC(=O)CC(O)C(O)[C]=O + [H] (hydrogen atom)	4.063
C-H	CC(=O)C[C](O)C(O)C=O + [H] (hydrogen atom)	4.085
C-H	CC(=O)[CH]C(O)C(O)C=O + [H] (hydrogen atom)	4.087
C-H	[CH2]C(=O)CC(O)C(O)C=O + [H] (hydrogen atom)	4.205
C-O	CC(=O)C[CH]C(O)C=O + [OH] (hydroxyl radical)	4.256
O-H	CC(=O)CC([O])C(O)C=O + [H] (hydrogen atom)	4.753
O-H	CC(=O)CC(O)C([O])C=O + [H] (hydrogen atom)	4.774

**Oc1csc(F)n1**

bond	radicals formed	bond dissociation enthalpy (eV)
O-H	[O]c1csc(F)n1 + [H] (hydrogen atom)	3.598
C-O	[OH] (hydroxyl radical) + Fc1n[c]cs1	5.012
C-H	Oc1[c]sc(F)n1 + [H] (hydrogen atom)	5.240
C-F	Oc1cs[c]n1 + [F] (fluorine atom)	5.363